Calculated forces (±0.2 kcal/mol/Å), one bond to hydrogen stretched or pressed. Atoms in the order of the SMILES, hydrogens last

| molecule | bond | relaxed length (Å) | length (Å) | force on H, away from its neighbour (kcal/mol/Å) | energy above the relaxed shape (kcal/mol) |
| --- | --- | --- | --- | --- | --- |
| COCNC(=O)NCO | C1–H11 | 1.092 | 1.311 | -88.6 | 11.9 |